Computed bond lengths and angles (isolated molecules, atoms numbered as in the SMILES, hydrogens last)

**O=C(O)[C@H]1CC[C@]2(NO)C[C@@H]2N1**

bond: length (Å)
O1=C2: 1.203
C2-O3: 1.348
C2-C4: 1.525
C4-C5: 1.528
C5-C6: 1.526
C6-C7: 1.512
C7-N8: 1.444
N8-O9: 1.442
C7-C10: 1.505
C10-C11: 1.506
C11-N12: 1.449
N12-C4: 1.447
C11-C7: 1.501

angle: value (degrees)
O1-C2-O3: 122.7
O1-C2-C4: 125.2
O3-C2-C4: 112.1
C2-C4-C5: 112.2
C2-C4-N12: 112.5
C5-C4-N12: 109.2
C4-C5-C6: 110.6
C5-C6-C7: 112.8
C6-C7-N8: 117.1
C6-C7-C10: 121.5
C6-C7-C11: 119.8
N8-C7-C10: 112.5
N8-C7-C11: 113.5
C10-C7-C11: 60.2

**O=C(O)[C@H]1CC[C@@]2(NO)C[C@H]2N1**

bond: length (Å)
O1=C2: 1.204
C2-O3: 1.346
C2-C4: 1.506
C4-C5: 1.536
C5-C6: 1.523
C6-C7: 1.511
C7-N8: 1.442
N8-O9: 1.442
C7-C10: 1.500
C10-C11: 1.514
C11-N12: 1.437
N12-C4: 1.448
C11-C7: 1.501

angle: value (degrees)
O1-C2-O3: 123.0
O1-C2-C4: 125.0
O3-C2-C4: 111.9
C2-C4-C5: 108.6
C2-C4-N12: 108.2
C5-C4-N12: 113.6
C4-C5-C6: 109.0
C5-C6-C7: 112.7
C6-C7-N8: 117.0
C6-C7-C10: 121.1
C6-C7-C11: 119.7
N8-C7-C10: 112.6
N8-C7-C11: 113.8
C10-C7-C11: 60.6

**O=C(O)[C@H]1CC[C@@]2(NO)C[C@@H]2N1**

bond: length (Å)
O1=C2: 1.205
C2-O3: 1.345
C2-C4: 1.508
C4-C5: 1.573
C5-C6: 1.569
C6-C7: 1.507
C7-N8: 1.470
N8-O9: 1.434
C7-C10: 1.509
C10-C11: 1.517
C11-N12: 1.438
N12-C4: 1.497
C11-C7: 1.489

angle: value (degrees)
O1-C2-O3: 122.6
O1-C2-C4: 125.4
O3-C2-C4: 112.0
C2-C4-C5: 107.7
C2-C4-N12: 108.8
C5-C4-N12: 116.3
C4-C5-C6: 116.3
C5-C6-C7: 104.4
C6-C7-N8: 105.4
C6-C7-C10: 138.9
C6-C7-C11: 107.1
N8-C7-C10: 115.4
N8-C7-C11: 114.5
C10-C7-C11: 60.8